## Bond dissociation enthalpy by substituent, computed (isolated molecules, 298.15 K, ±0.6 kcal/mol)

substituent: molecule, product, bond dissociation enthalpy (kcal/mol)
tert-butyl: CC(=O)NCN(C=O)CC(C)(C)C, CC(=O)NC[N]C=O + [CH2]C(C)(C)C, 97.9
cyanomethyl: CC(=O)NCN(C=O)CCC#N, CC(=O)NC[N]C=O + [CH2]CC#N, 98.5
aminomethyl: CC(=O)NCN(C=O)CCN, CC(=O)NC[N]C=O + [CH2]CN, 98.2
H: CC(=O)NCN(C)C=O, CC(=O)NC[N]C=O + [CH3], 95.4
acetyl: CC(=O)CN(C=O)CNC(C)=O, [CH2]C(C)=O + CC(=O)NC[N]C=O, 92.9
silyl: CC(=O)NCN(C=O)C[SiH3], CC(=O)NC[N]C=O + [CH2][SiH3], 90.4